Conformers (computed, gas phase, atoms numbered as in the SMILES, hydrogens last, from a machine-learned potential, ±0.1 kcal/mol)

O=[N+]([O-])c1ncc([C@H](Cl)OC(F)(F)F)nn1

{"conformer": "1", "shape": "O1-N2-C4-N5 53°; C6-C7-C8-Cl9 74°; C7-C8-O10-C11 -149°; C8-O10-C11-F12 -59°", "relative_energy_kcal_per_mol": 0.00}
{"conformer": "2", "shape": "O1-N2-C4-N5 -56°; C6-C7-C8-Cl9 74°; C7-C8-O10-C11 -148°; C8-O10-C11-F12 -179°", "relative_energy_kcal_per_mol": 0.00}
{"conformer": "3", "shape": "O1-N2-C4-N5 -125°; C6-C7-C8-Cl9 35°; C7-C8-O10-C11 42°; C8-O10-C11-F12 -74°", "relative_energy_kcal_per_mol": 2.95}
{"conformer": "4", "shape": "O1-N2-C4-N5 119°; C6-C7-C8-Cl9 25°; C7-C8-O10-C11 73°; C8-O10-C11-F12 85°", "relative_energy_kcal_per_mol": 3.61}

O=[N+]([O-])c1ncc2c(c1B(O)OC(F)(F)F)CCCC2

{"conformer": "1", "shape": "O1-N2-C4-N5 178°; C8-C9-B10-O11 -68°; C9-B10-O11-H22 170°; C9-B10-O12-C13 20°; B10-O12-C13-F14 171°", "relative_energy_kcal_per_mol": 0.00}
{"conformer": "2", "shape": "O1-N2-C4-N5 -1°; C8-C9-B10-O11 77°; C9-B10-O11-H22 -177°; C9-B10-O12-C13 175°; B10-O12-C13-F14 52°", "relative_energy_kcal_per_mol": 1.87}
{"conformer": "3", "shape": "O1-N2-C4-N5 177°; C8-C9-B10-O11 -75°; C9-B10-O11-H22 -18°; C9-B10-O12-C13 13°; B10-O12-C13-F14 -67°", "relative_energy_kcal_per_mol": 2.06}
{"conformer": "4", "shape": "O1-N2-C4-N5 0°; C8-C9-B10-O11 81°; C9-B10-O11-H22 17°; C9-B10-O12-C13 175°; B10-O12-C13-F14 -67°", "relative_energy_kcal_per_mol": 2.67}

O=[N+]([O-])c1ncccc1OCB(O)O

{"conformer": "1", "shape": "O1-N2-C4-N5 131°; C8-C9-O10-C11 113°; C9-O10-C11-B12 152°; O10-C11-B12-O13 159°; C11-B12-O13-H20 176°", "relative_energy_kcal_per_mol": 0.00}
{"conformer": "2", "shape": "O1-N2-C4-N5 -57°; C8-C9-O10-C11 -37°; C9-O10-C11-B12 -69°; O10-C11-B12-O13 -14°; C11-B12-O13-H20 -3°; hydrogen bond O13-H···O3 1.96 Å", "relative_energy_kcal_per_mol": 0.17}
{"conformer": "3", "shape": "O1-N2-C4-N5 -63°; C8-C9-O10-C11 144°; C9-O10-C11-B12 -154°; O10-C11-B12-O13 -180°; C11-B12-O13-H20 1°", "relative_energy_kcal_per_mol": 2.66}
{"conformer": "4", "shape": "O1-N2-C4-N5 95°; C8-C9-O10-C11 -7°; C9-O10-C11-B12 -70°; O10-C11-B12-O13 170°; C11-B12-O13-H20 176°", "relative_energy_kcal_per_mol": 3.93}
{"conformer": "5", "shape": "O1-N2-C4-N5 -109°; C8-C9-O10-C11 -152°; C9-O10-C11-B12 52°; O10-C11-B12-O13 -178°; C11-B12-O13-H20 179°", "relative_energy_kcal_per_mol": 4.84}

O=[N+]([O-])c1ncnc(CO)c1Cl

{"conformer": "1", "shape": "O1-N2-C4-N5 -91°; N7-C8-C9-O10 0°; C8-C9-O10-H16 0°; hydrogen bond O10-H···N7 2.02 Å", "relative_energy_kcal_per_mol": 0.00}
{"conformer": "2", "shape": "O1-N2-C4-N5 -88°; N7-C8-C9-O10 109°; C8-C9-O10-H16 173°", "relative_energy_kcal_per_mol": 4.02}
{"conformer": "3", "shape": "O1-N2-C4-N5 -91°; N7-C8-C9-O10 -1°; C8-C9-O10-H16 178°", "relative_energy_kcal_per_mol": 5.02}

O=[N+]([O-])c1nn[nH]c1O[C@H](O)c1cc(C(F)F)oc1Br

{"conformer": "1", "shape": "O1-N2-C4-N5 180°; N7-C8-O9-C10 -132°; C8-O9-C10-O11 -118°; O9-C10-O11-H23 73°; O9-C10-C12-C13 101°; hydrogen bond O11-H···O1 1.99 Å", "relative_energy_kcal_per_mol": 0.00}
{"conformer": "2", "shape": "O1-N2-C4-N5 -177°; N7-C8-O9-C10 -135°; C8-O9-C10-O11 -116°; O9-C10-O11-H23 73°; O9-C10-C12-C13 103°; hydrogen bond O11-H···O1 1.98 Å", "relative_energy_kcal_per_mol": 0.12}
{"conformer": "3", "shape": "O1-N2-C4-N5 15°; N7-C8-O9-C10 151°; C8-O9-C10-O11 -45°; O9-C10-O11-H23 90°; O9-C10-C12-C13 83°; hydrogen bond O11-H···O3 1.92 Å", "relative_energy_kcal_per_mol": 0.97}
{"conformer": "4", "shape": "O1-N2-C4-N5 -178°; N7-C8-O9-C10 121°; C8-O9-C10-O11 107°; O9-C10-O11-H23 -62°; O9-C10-C12-C13 109°; hydrogen bond O11-H···O1 1.86 Å", "relative_energy_kcal_per_mol": 1.28}
{"conformer": "5", "shape": "O1-N2-C4-N5 -165°; N7-C8-O9-C10 136°; C8-O9-C10-O11 -28°; O9-C10-O11-H23 86°; O9-C10-C12-C13 -124°; hydrogen bond O11-H···O1 1.96 Å", "relative_energy_kcal_per_mol": 2.43}

O=[N+]([O-])c1nnc(C[C@H]2NCN[C@H]3CCCCC[C@H]23)o1

{"conformer": "1", "shape": "O1-N2-C4-N5 -1°; N6-C7-C8-C9 -121°; C7-C8-C9-N10 50°; C8 on C9 equatorial; C14 on C13 equatorial; C18 on C19 equatorial", "relative_energy_kcal_per_mol": 0.00}
{"conformer": "2", "shape": "O1-N2-C4-N5 0°; N6-C7-C8-C9 -112°; C7-C8-C9-N10 -80°; C8 on C9 equatorial; C14 on C13 equatorial; C18 on C19 equatorial", "relative_energy_kcal_per_mol": 0.11}
{"conformer": "3", "shape": "O1-N2-C4-N5 -4°; N6-C7-C8-C9 79°; C7-C8-C9-N10 51°; C8 on C9 equatorial; C14 on C13 equatorial; C18 on C19 equatorial", "relative_energy_kcal_per_mol": 0.38}
{"conformer": "4", "shape": "O1-N2-C4-N5 178°; N6-C7-C8-C9 79°; C7-C8-C9-N10 55°; C8 on C9 equatorial; C14 on C13 equatorial; C18 on C19 equatorial", "relative_energy_kcal_per_mol": 0.51}
{"conformer": "5", "shape": "O1-N2-C4-N5 -3°; N6-C7-C8-C9 37°; C7-C8-C9-N10 -73°; C8 on C9 equatorial; C14 on C13 equatorial; C18 on C19 equatorial", "relative_energy_kcal_per_mol": 0.83}